Computed conformers (gas phase, atoms numbered as in the SMILES, hydrogens last, ±0.4 kJ/mol)

CCO[C@@]1(C(N)=O)C[C@H]2NC[C@@H](F)[C@@H]2O1

conformer	shape	relative energy (kJ/mol)
1	C1-C2-O3-C4 177°; C2-O3-C4-C5 54°; O3-C4-C5-N6 -123°; C4-C5-N6-H21 177°	0.00
2	C1-C2-O3-C4 -178°; C2-O3-C4-C5 168°; O3-C4-C5-N6 -24°; C4-C5-N6-H21 -178°	1.75
3	C1-C2-O3-C4 -177°; C2-O3-C4-C5 166°; O3-C4-C5-N6 -21°; C4-C5-N6-H21 7°	6.53
4	C1-C2-O3-C4 -170°; C2-O3-C4-C5 74°; O3-C4-C5-N6 22°; C4-C5-N6-H21 -1°	7.21
5	C1-C2-O3-C4 115°; C2-O3-C4-C5 57°; O3-C4-C5-N6 -140°; C4-C5-N6-H21 15°	7.34

CCO[C@@]1(C(N)=O)C[C@H]2NC[C@@H](F)[C@H]2O1

conformer	shape	relative energy (kJ/mol)
1	C1-C2-O3-C4 171°; C2-O3-C4-C5 57°; O3-C4-C5-N6 -132°; C4-C5-N6-H21 179°; hydrogen bond N10-H···O3 2.30 Å	0.00
2	C1-C2-O3-C4 178°; C2-O3-C4-C5 59°; O3-C4-C5-N6 -128°; C4-C5-N6-H21 7°	5.23
3	C1-C2-O3-C4 177°; C2-O3-C4-C5 168°; O3-C4-C5-N6 -11°; C4-C5-N6-H21 -178°	13.09
4	C1-C2-O3-C4 -178°; C2-O3-C4-C5 74°; O3-C4-C5-N6 26°; C4-C5-N6-H21 176°	14.89

CC(C)[C@H]1CC[C@@H](C(F)F)CC1

conformer	shape	relative energy (kJ/mol)
1	C1-C2-C4-C5 168°; C6-C7-C8-F9 -59°; C2 on C4 equatorial; C8 on C7 axial	0.00
2	C1-C2-C4-C5 -58°; C6-C7-C8-F9 -58°; C2 on C4 equatorial; C8 on C7 axial	3.97
3	C1-C2-C4-C5 57°; C6-C7-C8-F9 -58°; C2 on C4 equatorial; C8 on C7 axial	4.10
4	C1-C2-C4-C5 158°; C6-C7-C8-F9 -177°; C2 on C4 axial; C8 on C7 equatorial	14.07
5	C1-C2-C4-C5 55°; C6-C7-C8-F9 179°	16.55

CC(C)[C@H]1CC[C@H](C(F)F)CC1

conformer	shape	relative energy (kJ/mol)
1	C1-C2-C4-C5 57°; C6-C7-C8-F9 177°; C2 on C4 equatorial; C8 on C7 equatorial	0.00
2	C1-C2-C4-C5 -173°; C6-C7-C8-F9 64°	23.02
3	C1-C2-C4-C5 71°; C6-C7-C8-F9 -179°	23.74

c1cc2c(cc1CCCc1cnon1)SCS2

conformer	shape	relative energy (kJ/mol)
1	C5-C6-C7-C8 107°; C6-C7-C8-C9 -74°; C7-C8-C9-C10 63°; C8-C9-C10-C11 51°	0.00
2	C5-C6-C7-C8 78°; C6-C7-C8-C9 65°; C7-C8-C9-C10 67°; C8-C9-C10-C11 76°	1.65
3	C5-C6-C7-C8 76°; C6-C7-C8-C9 65°; C7-C8-C9-C10 67°; C8-C9-C10-C11 74°	1.73
4	C5-C6-C7-C8 -100°; C6-C7-C8-C9 65°; C7-C8-C9-C10 68°; C8-C9-C10-C11 78°	1.87
5	C5-C6-C7-C8 109°; C6-C7-C8-C9 -51°; C7-C8-C9-C10 -56°; C8-C9-C10-C11 134°	2.31

CC(=O)Nc1ncc(Cl)cn1

conformer	shape	relative energy (kJ/mol)
1	C1-C2-N4-C5 -1°; C2-N4-C5-N6 1°	0.00
2	C1-C2-N4-C5 179°; C2-N4-C5-N6 -13°	14.79